Distorted molecules, computed positions (nm) and forces (kJ/mol/nm, ±9). Atoms in the order of the SMILES, hydrogens last

**C#Cc1ccnc(-c2ccc(C)cc2)n1**

Energy above the relaxed shape: 113.3 kJ/mol

25
positions, forces
C 0.1492 -0.4693 0.2195 895 -2034 259
C 0.0950 -0.3641 0.2273 -1546 3446 -489
C 0.0301 -0.2269 0.2225 2382 -4464 1150
C -0.0266 -0.1867 0.3414 -743 188 320
C -0.0839 -0.0647 0.3297 -1231 2986 1041
N -0.0790 0.0184 0.2180 -472 -1674 1828
C -0.0215 -0.0366 0.1151 1521 -1414 -722
C -0.0169 0.0392 -0.0086 809 440 -1566
C 0.0488 -0.0113 -0.1238 -2586 4494 -656
C 0.0455 0.0647 -0.2475 -94 -505 3859
C -0.0063 0.1929 -0.2447 -632 -73 -333
C -0.0061 0.2754 -0.3701 3918 -882 450
C -0.0677 0.2413 -0.1269 -230 1181 -1532
C -0.0746 0.1685 -0.0131 717 -1628 -262
N 0.0433 -0.1622 0.1136 -1363 2664 -1565
H 0.1941 -0.5656 0.2261 -3 107 -142
H -0.0274 -0.2527 0.4287 -133 523 -369
H -0.1383 -0.0143 0.4138 605 -719 -671
H 0.0864 -0.1035 -0.1205 1523 -3331 34
H 0.0934 0.0195 -0.3278 542 -334 -1560
H 0.0028 0.2113 -0.4570 -92 6 -158
H -0.0821 0.3411 -0.3805 -2622 1725 -169
H 0.0871 0.3410 -0.3687 -898 -772 -104
H -0.1173 0.3398 -0.1356 379 -570 292
H -0.1243 0.2008 0.0727 -645 638 1065

**CC(=O)C[C@H](O)CC(=O)CC1CC1**

Energy above the relaxed shape: 131.5 kJ/mol

29
positions, forces
C 0.0047 0.4285 0.1925 -2662 -912 28
C -0.0586 0.2794 0.2086 2741 4228 -2718
O -0.0770 0.2351 0.3146 -1048 -1748 3600
C -0.0747 0.2094 0.0819 120 -3179 -1082
C -0.1458 0.0686 0.1027 1084 721 -1228
O -0.0630 -0.0089 0.1852 -167 -439 546
C -0.1609 -0.0130 -0.0324 1865 1565 2154
C -0.0289 -0.0449 -0.0970 615 -493 959
O 0.0388 0.0380 -0.1558 -608 -682 256
C 0.0164 -0.1884 -0.0672 -184 -370 -225
C 0.1470 -0.2232 -0.1328 1054 1751 3332
C 0.1873 -0.3651 -0.1507 -2683 1385 -1349
C 0.1538 -0.2688 -0.2648 -86 -1350 -4148
H 0.0959 0.4235 0.1335 42 144 270
H 0.0102 0.4748 0.2939 306 -367 -978
H -0.0759 0.4817 0.1311 1213 -322 727
H 0.0233 0.1916 0.0285 -702 177 873
H -0.1285 0.2641 0.0101 -886 1066 -755
H -0.2462 0.0866 0.1453 342 -239 -94
H -0.0599 0.0342 0.2715 -18 8 -136
H -0.2185 -0.0955 -0.0093 -877 -1875 351
H -0.2141 0.0479 -0.0936 -1600 1744 -1990
H 0.0184 -0.2079 0.0427 29 593 -599
H -0.0648 -0.2575 -0.1017 549 471 -22
H 0.2351 -0.1621 -0.1030 -993 -113 -46
H 0.1159 -0.4384 -0.1310 -1088 -961 277
H 0.2816 -0.3954 -0.1370 3232 -685 427
H 0.2348 -0.2372 -0.3328 -369 -117 661
H 0.0608 -0.2847 -0.3254 780 0 904

**C=C[C@H](CC(=O)O)OC(=O)CC#CC**

Energy above the relaxed shape: 37.9 kJ/mol

26
positions, forces
C 0.0003 -0.1395 -0.1832 371 29 596
C -0.0363 -0.0121 -0.2020 356 -228 355
C -0.0477 0.0928 -0.0934 -254 -2170 54
C 0.0475 0.2033 -0.1101 497 2079 -241
C 0.0135 0.2940 -0.2286 -2424 -1686 10
O -0.0887 0.2823 -0.2972 1813 333 984
O 0.1028 0.3879 -0.2445 119 1776 -1664
O -0.0146 0.0249 0.0308 -229 407 235
C -0.0669 0.0818 0.1407 1347 -2828 1188
O -0.1324 0.1789 0.1449 -1391 2301 -296
C -0.0317 0.0042 0.2726 858 -919 -2264
C -0.0017 -0.1396 0.2487 -312 220 146
C 0.0146 -0.2582 0.2305 176 286 211
C 0.0435 -0.4005 0.2120 32 -477 -487
H 0.0265 -0.1764 -0.0821 -359 184 -761
H 0.0140 -0.2070 -0.2678 -142 241 271
H -0.0506 0.0252 -0.3013 -268 145 -360
H -0.1500 0.1272 -0.0848 -122 270 -114
H 0.1522 0.1736 -0.1181 -136 -287 -46
H 0.0410 0.2671 -0.0202 66 -66 -347
H 0.0691 0.4429 -0.3217 624 -757 1192
H -0.1137 0.0156 0.3391 -525 257 579
H 0.0582 0.0520 0.3092 64 211 381
H -0.0236 -0.4641 0.2711 156 275 -60
H 0.0277 -0.4293 0.1058 202 188 611
H 0.1475 -0.4256 0.2403 -516 219 -175

**O/C(=C\C1CC1)CC1CCC1**

Energy above the relaxed shape: 610.3 kJ/mol

27
positions, forces
O -0.1492 -0.0994 -0.0851 -1633 -1313 -3747
C -0.0806 -0.0764 0.0204 2941 -1665 5351
C 0.0050 -0.1715 0.0791 -996 3098 -459
C 0.0329 -0.2963 0.0053 4199 5575 -2227
C 0.0945 -0.2848 -0.1487 -2365 -5872 1117
C 0.1744 -0.3157 -0.0335 3508 -3365 3008
C -0.1113 0.0515 0.0975 -3533 -955 -1794
C -0.0927 0.1659 0.0110 3374 3942 -1668
C 0.0754 0.1885 -0.0139 -10026 7083 -11659
C 0.0417 0.3547 -0.0137 -2048 -6699 5496
C -0.0980 0.3229 0.0681 -2596 -2590 -8872
H -0.1260 -0.1871 -0.1301 -82 1645 1258
H 0.0578 -0.1353 0.1747 -666 -993 -1587
H -0.0186 -0.3708 0.0348 -3293 -5338 1236
H 0.0986 -0.1889 -0.1771 -61 2940 -1799
H 0.0664 -0.3837 -0.2107 581 2941 853
H 0.2511 -0.2484 0.0081 -709 161 -471
H 0.2208 -0.4254 -0.0095 -1304 2327 -1181
H -0.2235 0.0597 0.1114 818 -869 622
H -0.0610 0.0595 0.1895 685 -137 1018
H -0.1564 0.1711 -0.0833 1179 -679 1006
H 0.1221 0.1575 0.0539 6773 -4263 9778
H 0.1086 0.1595 -0.1154 102 -147 783
H 0.0034 0.3884 -0.0942 -1127 2556 -5853
H 0.0903 0.4081 0.0554 2482 2429 1357
H -0.2097 0.3542 0.0487 2429 454 77
H -0.0836 0.3133 0.1593 1367 -264 8354